Electron affinities of radicals (calculated, gas phase, 298.15 K, machine-learned potential, ±1.8 kJ/mol)

| radical | anion | electron affinity (kJ/mol) |
| --- | --- | --- |
| [CH2]C(=O)NC=[N+]=[N-] | [CH2-]C(=O)NC=[N+]=[N-] | 185.2 |
| CC(=O)[N]C=[N+]=[N-] | CC(=O)[N-]C=[N+]=[N-] | 194.3 |
| [C]#CCN1CC1 | [C-]#CCN1CC1 | 304.9 |
| CC(C)C=CB([O])O | CC(C)C=CB([O-])O | 304.0 |